Bond dissociation enthalpy by substituent, computed (isolated molecules, 298.15 K, machine-learned potential, ±2 kJ/mol)

| substituent | molecule | product | bond dissociation enthalpy (kJ/mol) |
| --- | --- | --- | --- |
| dimethylphosphino | CCc1cccc(P(C)C)c1 | CCc1cc[c]c(P(C)C)c1 + [H] | 467 |
| cyclopropyl | CCc1cccc(C2CC2)c1 | CCc1cc[c]c(C2CC2)c1 + [H] | 470 |
| aminomethyl | CCc1cccc(CN)c1 | CCc1cc[c]c(CN)c1 + [H] | 472 |
| phenyl | CCc1cccc(-c2ccccc2)c1 | CCc1cc[c]c(-c2ccccc2)c1 + [H] | 472 |
| methylsulfinyl | CCc1cccc(S(C)=O)c1 | CCc1cc[c]c(S(C)=O)c1 + [H] | 473 |
| acetamido | CCc1cccc(NC(C)=O)c1 | CCc1cc[c]c(NC(C)=O)c1 + [H] | 474 |
| chloromethyl | CCc1cccc(CCl)c1 | CCc1cc[c]c(CCl)c1 + [H] | 474 |
| hydroxy | CCc1cccc(O)c1 | CCc1cc[c]c(O)c1 + [H] | 475 |
| nitrosooxy | CCc1cccc(ON=O)c1 | CCc1cc[c]c(ON=O)c1 + [H] | 478 |
| cyano | CCc1cccc(C#N)c1 | CCc1cc[c]c(C#N)c1 + [H] | 480 |
| methylsulfonyloxy | CCc1cccc(OS(C)(=O)=O)c1 | CCc1cc[c]c(OS(C)(=O)=O)c1 + [H] | 481 |
| nitrooxy | CCc1cccc(O[N+](=O)[O-])c1 | CCc1cc[c]c(O[N+](=O)[O-])c1 + [H] | 482 |